Electron affinities of radicals (computed, gas phase, 298.15 K, machine-learned potential, ±1.9 kJ/mol):

radical: anion | electron affinity (kJ/mol)
[O]OCF: [O-]OCF | 173.9
[O]OCOC(F)(F)F: [O-]OCOC(F)(F)F | 200.2
[O]OCOc1ccccc1: [O-]OCOc1ccccc1 | 188.7